## Conformers, computed (gas phase, atoms numbered as in the SMILES, hydrogens last, from a machine-learned potential, ±0.4 kJ/mol)

### NS(=O)(=O)[C@H]1C[C@H]2CCN[C@H]2[C@@]1(CO)NC(=O)n1cccn1

conformer	shape	relative energy (kJ/mol)
1	H23-N1-S2-O3 -168°; N1-S2-C5-C6 173°; C11-C12-C13-O14 163°; C12-C13-O14-H37 -84°; C11-C12-N15-C16 -83°; hydrogen bond N1-H···O14 2.03 Å; hydrogen bond N10-H···O17 2.22 Å; hydrogen bond O14-H···O17 2.18 Å; hydrogen bond N15-H···O4 2.11 Å	0.0
2	H23-N1-S2-O3 -6°; N1-S2-C5-C6 68°; C11-C12-C13-O14 64°; C12-C13-O14-H37 84°; C11-C12-N15-C16 -136°; hydrogen bond O14-H···O17 1.92 Å	0.7
3	H23-N1-S2-O3 -127°; N1-S2-C5-C6 -56°; C11-C12-C13-O14 -57°; C12-C13-O14-H37 -171°; C11-C12-N15-C16 -64°	4.5
4	H23-N1-S2-O3 19°; N1-S2-C5-C6 -65°; C11-C12-C13-O14 -55°; C12-C13-O14-H37 -165°; C11-C12-N15-C16 -163°; hydrogen bond N1-H···N22 2.14 Å	11.0
5	H23-N1-S2-O3 126°; N1-S2-C5-C6 174°; C11-C12-C13-O14 -171°; C12-C13-O14-H37 -53°; C11-C12-N15-C16 -59°; hydrogen bond N15-H···O3 2.09 Å	11.9

### NS(=O)(=O)[C@H]1C[C@H]2CCN[C@@H]2[C@]1(CO)NC(=O)n1cccn1

conformer	shape	relative energy (kJ/mol)
1	H23-N1-S2-O3 -10°; N1-S2-C5-C6 60°; C11-C12-C13-O14 -55°; C12-C13-O14-H37 -68°; C11-C12-N15-C16 -165°	0.0
2	H23-N1-S2-O3 -6°; N1-S2-C5-C6 59°; C11-C12-C13-O14 -65°; C12-C13-O14-H37 58°; C11-C12-N15-C16 -88°; hydrogen bond O14-H···N10 2.24 Å	4.8
3	H23-N1-S2-O3 -38°; N1-S2-C5-C6 168°; C11-C12-C13-O14 -174°; C12-C13-O14-H37 80°; C11-C12-N15-C16 91°; hydrogen bond N1-H···O14 1.96 Å; hydrogen bond O14-H···O17 1.96 Å; hydrogen bond N15-H···N22 2.08 Å	6.4
4	H23-N1-S2-O3 -133°; N1-S2-C5-C6 59°; C11-C12-C13-O14 -61°; C12-C13-O14-H37 -167°; C11-C12-N15-C16 -86°	13.4
5	H23-N1-S2-O3 153°; N1-S2-C5-C6 177°; C11-C12-C13-O14 -61°; C12-C13-O14-H37 57°; C11-C12-N15-C16 -172°; hydrogen bond O14-H···N10 2.21 Å; hydrogen bond N15-H···N22 2.13 Å	14.8

### NS(=O)(=O)[C@H]1C[C@H]2COCC[C@H]21

conformer	shape	relative energy (kJ/mol)
1	H13-N1-S2-O3 -134°; N1-S2-C5-C6 80°	0.0
2	H13-N1-S2-O3 -6°; N1-S2-C5-C6 -162°	2.6
3	H13-N1-S2-O3 -5°; N1-S2-C5-C6 -38°	4.4
4	H13-N1-S2-O3 46°; N1-S2-C5-C6 79°	5.6
5	H13-N1-S2-O3 -133°; N1-S2-C5-C6 76°	10.8

### NS(=O)(=O)[C@H]1C[C@H]2COCC[C@@H]21

conformer	shape	relative energy (kJ/mol)
1	H13-N1-S2-O3 128°; N1-S2-C5-C6 71°; C6 on C7 equatorial; C5 on C12 equatorial	0.0
2	H13-N1-S2-O3 6°; N1-S2-C5-C6 -170°; C6 on C7 equatorial; C5 on C12 equatorial	0.4
3	H13-N1-S2-O3 2°; N1-S2-C5-C6 -51°; C6 on C7 equatorial; C5 on C12 equatorial	2.2
4	H13-N1-S2-O3 178°; N1-S2-C5-C6 70°; C6 on C7 equatorial; C5 on C12 equatorial	5.4
5	H13-N1-S2-O3 -178°; N1-S2-C5-C6 -170°; C6 on C7 equatorial; C5 on C12 equatorial	6.0

### NS(=O)(=O)[C@H]1C[C@@H]2COCC[C@H]21

conformer	shape	relative energy (kJ/mol)
1	H13-N1-S2-O3 0°; N1-S2-C5-C6 73°; C6 on C7 equatorial; C5 on C12 equatorial	0.0
2	H13-N1-S2-O3 -130°; N1-S2-C5-C6 -169°; C6 on C7 equatorial; C5 on C12 equatorial	0.1
3	H13-N1-S2-O3 -177°; N1-S2-C5-C6 74°; C6 on C7 equatorial; C5 on C12 equatorial	5.4
4	H13-N1-S2-O3 130°; N1-S2-C5-C6 -48°; C6 on C7 equatorial; C5 on C12 equatorial	5.8
5	H13-N1-S2-O3 -6°; N1-S2-C5-C6 73°	10.0

### NS(=O)(=O)[C@H]1C[C@@H]2COCC[C@@H]21

conformer	shape	relative energy (kJ/mol)
1	H13-N1-S2-O3 -4°; N1-S2-C5-C6 69°	0.0
2	H13-N1-S2-O3 -126°; N1-S2-C5-C6 -171°	0.9
3	H13-N1-S2-O3 2°; N1-S2-C5-C6 73°	3.1
4	H13-N1-S2-O3 125°; N1-S2-C5-C6 69°	6.1
5	H13-N1-S2-O3 -47°; N1-S2-C5-C6 73°	8.2